**Conformers (computed, isolated molecules, atoms numbered as in the SMILES, hydrogens last, from a machine-learned potential, ±0.4 kJ/mol)**

**C#CCOC(=O)/C=C/O**

{"conformer": "1", "shape": "C2-C3-O4-C5 180°; C3-O4-C5-O6 0°; O4-C5-C7-C8 -180°; C7-C8-O9-H15 0°", "energy_above_the_lowest_kj_per_mol": 0.00}
{"conformer": "2", "shape": "C2-C3-O4-C5 -82°; C3-O4-C5-O6 -2°; O4-C5-C7-C8 180°; C7-C8-O9-H15 0°", "energy_above_the_lowest_kj_per_mol": 0.94}
{"conformer": "3", "shape": "C2-C3-O4-C5 179°; C3-O4-C5-O6 0°; O4-C5-C7-C8 1°; C7-C8-O9-H15 0°", "energy_above_the_lowest_kj_per_mol": 1.53}
{"conformer": "4", "shape": "C2-C3-O4-C5 -82°; C3-O4-C5-O6 -4°; O4-C5-C7-C8 -3°; C7-C8-O9-H15 0°", "energy_above_the_lowest_kj_per_mol": 2.87}
{"conformer": "5", "shape": "C2-C3-O4-C5 -179°; C3-O4-C5-O6 0°; O4-C5-C7-C8 -180°; C7-C8-O9-H15 -180°", "energy_above_the_lowest_kj_per_mol": 3.26}

15
C#CCOC(=O)/C=C/O conformer 1, 0.00 kJ/mol
C 2.507 1.034 3.054
C 1.534 1.078 2.347
C 0.343 1.162 1.513
O 0.440 0.152 0.499
C -0.618 0.126 -0.341
O -1.553 0.884 -0.243
C -0.452 -0.926 -1.346
C -1.409 -1.095 -2.264
O -1.410 -2.007 -3.251
H 3.367 0.990 3.674
H -0.558 1.000 2.102
H 0.264 2.141 1.044
H 0.443 -1.531 -1.316
H -2.293 -0.474 -2.272
H -0.606 -2.533 -3.201

15
C#CCOC(=O)/C=C/O conformer 2, 0.94 kJ/mol
C 1.148 -0.592 -3.316
C 1.100 0.235 -2.443
C 1.061 1.246 -1.390
O 0.946 0.655 -0.090
C -0.316 0.310 0.265
O -1.278 0.512 -0.433
C -0.319 -0.315 1.589
C -1.484 -0.719 2.107
O -1.659 -1.307 3.302
H 1.179 -1.323 -4.085
H 0.229 1.926 -1.557
H 1.994 1.800 -1.365
H 0.621 -0.433 2.108
H -2.411 -0.592 1.567
H -0.809 -1.401 3.741

15
C#CCOC(=O)/C=C/O conformer 3, 1.53 kJ/mol
C -1.313 -0.963 3.357
C -1.455 -0.601 2.218
C -1.659 -0.162 0.844
O -0.373 -0.036 0.225
C -0.429 0.357 -1.068
O -1.469 0.584 -1.637
C 0.891 0.472 -1.686
C 2.022 0.198 -1.026
O 3.266 0.280 -1.532
H -1.184 -1.285 4.360
H -2.173 0.797 0.815
H -2.261 -0.881 0.292
H 0.892 0.793 -2.719
H 2.023 -0.123 0.005
H 3.221 0.569 -2.448

15
C#CCOC(=O)/C=C/O conformer 4, 2.87 kJ/mol
C -2.838 1.610 1.109
C -2.381 0.889 0.260
C -1.831 0.000 -0.760
O -0.535 -0.484 -0.391
C 0.484 0.373 -0.655
O 0.329 1.423 -1.225
C 1.776 -0.120 -0.180
C 1.909 -1.263 0.503
O 3.063 -1.763 0.979
H -3.233 2.256 1.853
H -2.448 -0.888 -0.861
H -1.770 0.518 -1.715
H 2.622 0.515 -0.404
H 1.066 -1.895 0.735
H 3.787 -1.171 0.752

**O=C(O)c1cccc2ccc(F)cc12**

{"conformer": "1", "shape": "O1-C2-O3-H15 0°; O1-C2-C4-C5 179°", "energy_above_the_lowest_kj_per_mol": 0.00}
{"conformer": "2", "shape": "O1-C2-O3-H15 0°; O1-C2-C4-C5 0°", "energy_above_the_lowest_kj_per_mol": 6.54}
{"conformer": "3", "shape": "O1-C2-O3-H15 -172°; O1-C2-C4-C5 -140°", "energy_above_the_lowest_kj_per_mol": 22.13}

**Cc1ccc(C[C@H](O)[C@H](O)Cl)cc1**

{"conformer": "1", "shape": "C4-C5-C6-C7 -103°; C5-C6-C7-O8 -177°; C6-C7-O8-H22 -60°; C6-C7-C9-O10 -179°; C7-C9-O10-H24 -40°; hydrogen bond O10-H···O8 2.22 Å", "energy_above_the_lowest_kj_per_mol": 0.00}
{"conformer": "2", "shape": "C4-C5-C6-C7 -84°; C5-C6-C7-O8 -66°; C6-C7-O8-H22 -59°; C6-C7-C9-O10 -179°; C7-C9-O10-H24 -40°; hydrogen bond O10-H···O8 2.21 Å", "energy_above_the_lowest_kj_per_mol": 7.20}
{"conformer": "3", "shape": "C4-C5-C6-C7 -77°; C5-C6-C7-O8 65°; C6-C7-O8-H22 -81°; C6-C7-C9-O10 70°; C7-C9-O10-H24 -60°", "energy_above_the_lowest_kj_per_mol": 7.65}
{"conformer": "4", "shape": "C4-C5-C6-C7 -75°; C5-C6-C7-O8 69°; C6-C7-O8-H22 -177°; C6-C7-C9-O10 -62°; C7-C9-O10-H24 174°", "energy_above_the_lowest_kj_per_mol": 9.59}
{"conformer": "5", "shape": "C4-C5-C6-C7 74°; C5-C6-C7-O8 -177°; C6-C7-O8-H22 -170°; C6-C7-C9-O10 179°; C7-C9-O10-H24 -178°", "energy_above_the_lowest_kj_per_mol": 10.68}

**CC(=O)COc1cccc(O)c1**

{"conformer": "1", "shape": "C1-C2-C4-O5 24°; C2-C4-O5-C6 73°; C4-O5-C6-C7 -1°; C9-C10-O11-H21 1°", "energy_above_the_lowest_kj_per_mol": 0.00}
{"conformer": "2", "shape": "C1-C2-C4-O5 -24°; C2-C4-O5-C6 -73°; C4-O5-C6-C7 -179°; C9-C10-O11-H21 -1°", "energy_above_the_lowest_kj_per_mol": 0.39}
{"conformer": "3", "shape": "C1-C2-C4-O5 -2°; C2-C4-O5-C6 178°; C4-O5-C6-C7 -179°; C9-C10-O11-H21 0°", "energy_above_the_lowest_kj_per_mol": 2.09}
{"conformer": "4", "shape": "C1-C2-C4-O5 12°; C2-C4-O5-C6 -180°; C4-O5-C6-C7 1°; C9-C10-O11-H21 -180°", "energy_above_the_lowest_kj_per_mol": 2.85}

**CC#C[SiH2]OCNC(C)=O**

{"conformer": "1", "shape": "C3-Si4-O5-C6 39°; Si4-O5-C6-N7 45°; O5-C6-N7-C8 75°; C6-N7-C8-C9 10°", "energy_above_the_lowest_kj_per_mol": 0.00}
{"conformer": "2", "shape": "C3-Si4-O5-C6 54°; Si4-O5-C6-N7 -158°; O5-C6-N7-C8 76°; C6-N7-C8-C9 18°", "energy_above_the_lowest_kj_per_mol": 2.70}
{"conformer": "3", "shape": "C3-Si4-O5-C6 54°; Si4-O5-C6-N7 -160°; O5-C6-N7-C8 76°; C6-N7-C8-C9 18°", "energy_above_the_lowest_kj_per_mol": 2.80}
{"conformer": "4", "shape": "C3-Si4-O5-C6 52°; Si4-O5-C6-N7 -159°; O5-C6-N7-C8 75°; C6-N7-C8-C9 17°", "energy_above_the_lowest_kj_per_mol": 2.85}

**OCCn1cncn1**

{"conformer": "1", "shape": "H9-O1-C2-C3 52°; O1-C2-C3-N4 -72°; C2-C3-N4-C5 -127°; hydrogen bond O1-H···N8 2.08 Å", "energy_above_the_lowest_kj_per_mol": 0.00}
{"conformer": "2", "shape": "H9-O1-C2-C3 -76°; O1-C2-C3-N4 62°; C2-C3-N4-C5 -112°", "energy_above_the_lowest_kj_per_mol": 5.02}
{"conformer": "3", "shape": "H9-O1-C2-C3 -162°; O1-C2-C3-N4 68°; C2-C3-N4-C5 -94°", "energy_above_the_lowest_kj_per_mol": 7.77}
{"conformer": "4", "shape": "H9-O1-C2-C3 172°; O1-C2-C3-N4 177°; C2-C3-N4-C5 -111°", "energy_above_the_lowest_kj_per_mol": 12.04}
{"conformer": "5", "shape": "H9-O1-C2-C3 -76°; O1-C2-C3-N4 -178°; C2-C3-N4-C5 -112°", "energy_above_the_lowest_kj_per_mol": 14.90}

15
OCCn1cncn1 conformer 1, 0.00 kJ/mol
O -1.211 0.183 -2.084
C -0.658 -0.956 -1.472
C -0.783 -0.919 0.042
N 0.119 0.063 0.618
C 1.028 -0.074 1.594
N 1.665 1.063 1.804
C 1.091 1.890 0.898
N 0.148 1.335 0.154
H -0.813 0.952 -1.655
H -1.213 -1.815 -1.846
H 0.395 -1.088 -1.740
H -0.518 -1.882 0.474
H -1.806 -0.670 0.320
H 1.187 -1.003 2.114
H 1.369 2.922 0.777

15
OCCn1cncn1 conformer 2, 5.02 kJ/mol
O 1.542 -0.535 -1.572
C 1.450 -1.133 -0.296
C 0.977 -0.143 0.753
N -0.352 0.339 0.446
C -0.753 1.567 0.081
N -2.051 1.582 -0.161
C -2.402 0.292 0.075
N -1.410 -0.504 0.442
H 0.654 -0.438 -1.923
H 0.782 -1.996 -0.307
H 2.451 -1.472 -0.034
H 1.636 0.722 0.773
H 0.961 -0.609 1.738
H -0.077 2.401 0.008
H -3.408 -0.074 -0.023

15
OCCn1cncn1 conformer 3, 7.77 kJ/mol
O -1.345 0.273 1.700
C -0.976 -0.970 1.128
C -0.860 -0.756 -0.364
N 0.260 0.093 -0.695
C 0.300 1.420 -0.886
N 1.541 1.826 -1.078
C 2.241 0.667 -0.975
N 1.515 -0.412 -0.739
H -1.163 0.251 2.639
H -0.018 -1.320 1.516
H -1.736 -1.732 1.319
H -1.765 -0.278 -0.735
H -0.721 -1.706 -0.875
H -0.583 2.034 -0.873
H 3.310 0.611 -1.082

15
OCCn1cncn1 conformer 4, 12.04 kJ/mol
O 1.406 2.330 1.086
C 0.766 1.067 1.039
C 0.248 0.913 -0.377
N -0.375 -0.377 -0.560
C 0.029 -1.425 -1.294
N -0.803 -2.440 -1.156
C -1.726 -1.940 -0.295
N -1.513 -0.696 0.098
H 1.641 2.520 1.995
H 1.464 0.255 1.261
H -0.071 1.008 1.738
H 1.072 0.991 -1.084
H -0.476 1.695 -0.597
H 0.915 -1.401 -1.905
H -2.576 -2.500 0.050